Calculated bond dissociation enthalpy by substituent (gas phase, 298.15 K, from a machine-learned potential, ±2 kJ/mol):

{"substituent": "tert-butyl", "molecule": "CC(=O)Nc1ccnc(C(C)(C)C)c1", "product": "CC(=O)Nc1[c]cnc(C(C)(C)C)c1 + [H]", "bond_dissociation_enthalpy_kj_per_mol": 476.3}
{"substituent": "fluoro", "molecule": "CC(=O)Nc1ccnc(F)c1", "product": "CC(=O)Nc1[c]cnc(F)c1 + [H]", "bond_dissociation_enthalpy_kj_per_mol": 480.8}
{"substituent": "vinyl", "molecule": "C=Cc1cc(NC(C)=O)ccn1", "product": "C=Cc1cc(NC(C)=O)[c]cn1 + [H]", "bond_dissociation_enthalpy_kj_per_mol": 476.8}
{"substituent": "phenyl", "molecule": "CC(=O)Nc1ccnc(-c2ccccc2)c1", "product": "CC(=O)Nc1[c]cnc(-c2ccccc2)c1 + [H]", "bond_dissociation_enthalpy_kj_per_mol": 476.6}
{"substituent": "ethyl", "molecule": "CCc1cc(NC(C)=O)ccn1", "product": "CCc1cc(NC(C)=O)[c]cn1 + [H]", "bond_dissociation_enthalpy_kj_per_mol": 476.0}
{"substituent": "mercapto", "molecule": "CC(=O)Nc1ccnc(S)c1", "product": "CC(=O)Nc1[c]cnc(S)c1 + [H]", "bond_dissociation_enthalpy_kj_per_mol": 478.4}
{"substituent": "carbamoyl", "molecule": "CC(=O)Nc1ccnc(C(N)=O)c1", "product": "CC(=O)Nc1[c]cnc(C(N)=O)c1 + [H]", "bond_dissociation_enthalpy_kj_per_mol": 478.8}
{"substituent": "methoxy", "molecule": "COc1cc(NC(C)=O)ccn1", "product": "COc1cc(NC(C)=O)[c]cn1 + [H]", "bond_dissociation_enthalpy_kj_per_mol": 480.4}
{"substituent": "acetyl", "molecule": "CC(=O)Nc1ccnc(C(C)=O)c1", "product": "CC(=O)Nc1[c]cnc(C(C)=O)c1 + [H]", "bond_dissociation_enthalpy_kj_per_mol": 477.8}
{"substituent": "trifluoromethyl", "molecule": "CC(=O)Nc1ccnc(C(F)(F)F)c1", "product": "CC(=O)Nc1[c]cnc(C(F)(F)F)c1 + [H]", "bond_dissociation_enthalpy_kj_per_mol": 478.5}
{"substituent": "methoxycarbonyl", "molecule": "COC(=O)c1cc(NC(C)=O)ccn1", "product": "COC(=O)c1cc(NC(C)=O)[c]cn1 + [H]", "bond_dissociation_enthalpy_kj_per_mol": 477.7}
{"substituent": "bromo", "molecule": "CC(=O)Nc1ccnc(Br)c1", "product": "CC(=O)Nc1[c]cnc(Br)c1 + [H]", "bond_dissociation_enthalpy_kj_per_mol": 479.2}

{"substituent": "trifluoromethyl", "molecule": "CON1CCN(C(F)(F)F)CC1", "product": "CON1C[CH]N(C(F)(F)F)CC1 + [H]", "bond_dissociation_enthalpy_kj_per_mol": 399.3}
{"substituent": "methylsulfonyl", "molecule": "CON1CCN(S(C)(=O)=O)CC1", "product": "CON1C[CH]N(S(C)(=O)=O)CC1 + [H]", "bond_dissociation_enthalpy_kj_per_mol": 399.5}
{"substituent": "hydroxymethyl", "molecule": "CON1CCN(CO)CC1", "product": "CON1C[CH]N(CO)CC1 + [H]", "bond_dissociation_enthalpy_kj_per_mol": 399.0}
{"substituent": "amino", "molecule": "CON1CCN(N)CC1", "product": "CON1C[CH]N(N)CC1 + [H]", "bond_dissociation_enthalpy_kj_per_mol": 393.3}
{"substituent": "methoxy", "molecule": "CON1CCN(OC)CC1", "product": "CON1[CH]CN(OC)CC1 + [H]", "bond_dissociation_enthalpy_kj_per_mol": 402.2}
{"substituent": "isopropyl", "molecule": "CON1CCN(C(C)C)CC1", "product": "CON1C[CH]N(C(C)C)CC1 + [H]", "bond_dissociation_enthalpy_kj_per_mol": 384.5}
{"substituent": "methylthio", "molecule": "CON1CCN(SC)CC1", "product": "CON1C[CH]N(SC)CC1 + [H]", "bond_dissociation_enthalpy_kj_per_mol": 392.4}
{"substituent": "nitro", "molecule": "CON1CCN([N+](=O)[O-])CC1", "product": "CON1C[CH]N([N+](=O)[O-])CC1 + [H]", "bond_dissociation_enthalpy_kj_per_mol": 394.3}
{"substituent": "cyano", "molecule": "CON1CCN(C#N)CC1", "product": "CON1C[CH]N(C#N)CC1 + [H]", "bond_dissociation_enthalpy_kj_per_mol": 400.8}
{"substituent": "formyl", "molecule": "CON1CCN(C=O)CC1", "product": "CON1C[CH]N(C=O)CC1 + [H]", "bond_dissociation_enthalpy_kj_per_mol": 394.7}
{"substituent": "methyl", "molecule": "CON1CCN(C)CC1", "product": "CON1C[CH]N(C)CC1 + [H]", "bond_dissociation_enthalpy_kj_per_mol": 389.4}
{"substituent": "vinyl", "molecule": "C=CN1CCN(OC)CC1", "product": "C=CN1[CH]CN(OC)CC1 + [H]", "bond_dissociation_enthalpy_kj_per_mol": 385.5}

{"substituent": "methoxy", "molecule": "CCC(F)OC", "product": "C[CH]C(F)OC + [H]", "bond_dissociation_enthalpy_kj_per_mol": 420.7}
{"substituent": "fluoro", "molecule": "CCC(F)F", "product": "C[CH]C(F)F + [H]", "bond_dissociation_enthalpy_kj_per_mol": 422.8}
{"substituent": "2-furyl", "molecule": "CCC(F)c1ccco1", "product": "C[CH]C(F)c1ccco1 + [H]", "bond_dissociation_enthalpy_kj_per_mol": 418.6}
{"substituent": "vinyl", "molecule": "C=CC(F)CC", "product": "C=CC(F)[CH]C + [H]", "bond_dissociation_enthalpy_kj_per_mol": 418.5}
{"substituent": "H", "molecule": "CCCF", "product": "C[CH]CF + [H]", "bond_dissociation_enthalpy_kj_per_mol": 416.9}
{"substituent": "methoxymethyl", "molecule": "CCC(F)COC", "product": "C[CH]C(F)COC + [H]", "bond_dissociation_enthalpy_kj_per_mol": 419.0}